Reaction energies (computed, gas phase, 298.15 K, machine-learned potential, ±4 kJ/mol):

{"reaction": "FC(F)(F)c1cnccc1-c1ccccc1 + methane (C) = Cc1cnccc1-c1ccccc1 + fluoroform (FC(F)F)", "type": "exchange of groups with methane", "reaction_enthalpy_kj_per_mol": 10}